A distorted molecule, calculated positions (Å), displacements from the relaxed shape (Å), forces (eV/Å, ±0.009) and work on the way back, half of force times distance (eV). Atoms in the order of the SMILES, hydrogens last

N#CNC(=S)NC1CC1

atom x y z dx dy dz Fx Fy Fz work
N1 -2.89 2.29 -0.32 0.00 0.00 0.00 -0.08 -0.01 -0.04 0.00
C2 -1.83 2.40 0.14 0.00 0.00 0.00 0.06 0.08 0.07 0.00
N3 -0.59 2.43 0.63 0.00 0.00 0.00 -1.12 0.38 -0.23 0.00
C4 0.34 1.39 0.46 0.00 0.00 0.00 -9.01 -0.75 -3.94 0.00
S5 1.66 1.51 1.04 -0.18 -0.02 -0.07 11.11 0.91 4.81 1.18
N6 -0.13 0.36 -0.25 0.00 0.00 0.00 -0.93 -0.62 -0.64 0.00
C7 0.69 -0.77 -0.58 0.00 0.00 0.00 -0.10 0.17 0.00 0.00
C8 -0.02 -2.08 -0.73 0.00 0.00 0.00 0.04 -0.01 -0.01 0.00
C9 0.88 -1.83 0.46 0.00 0.00 0.00 0.01 -0.02 -0.01 0.00
H10 -0.26 3.22 1.15 0.00 0.00 0.00 -0.04 -0.03 -0.03 0.00
H11 -1.04 0.43 -0.69 0.00 0.00 0.00 0.05 -0.06 -0.02 0.00
H12 1.52 -0.55 -1.23 0.00 0.00 0.00 0.01 -0.05 -0.01 0.00
H13 -1.08 -2.10 -0.55 0.00 0.00 0.00 0.00 0.01 0.00 0.00
H14 0.33 -2.75 -1.51 0.00 0.00 0.00 -0.01 0.01 0.02 0.00
H15 0.40 -1.66 1.41 0.00 0.00 0.00 -0.01 0.00 0.01 0.00
H16 1.84 -2.32 0.49 0.00 0.00 0.00 0.01 -0.02 0.01 0.00

Sum of the work: 1.18 eV. Energy above the relaxed shape: 1.00 eV